**Computed proton affinities of CC(=O)OC1C=C1S (gas phase, 298.15 K, machine-learned potential, ±0.5 kcal/mol)**

ion formed,atom,proton affinity (kcal/mol)
CC(=[OH+])OC1C=C1S,O,202.7